Calculated positions (Å), relaxed molecules. Atoms in the order of the SMILES, hydrogens last

atom x y z
N1 0.781 5.656 0.466
C2 0.461 4.576 -0.361
C3 0.957 4.506 -1.665
C4 0.682 3.407 -2.461
C5 -0.074 2.328 -1.990
C6 -0.340 1.193 -2.881
C7 -0.458 -0.110 -2.548
C8 -0.249 -0.695 -1.242
C9 -0.509 -1.991 -0.981
C10 -0.311 -2.684 0.288
C11 0.261 -2.079 1.415
C12 0.424 -2.774 2.600
C13 0.024 -4.110 2.707
N14 0.137 -4.790 3.921
C15 -0.546 -4.725 1.593
C16 -0.705 -4.020 0.409
C17 -0.585 2.420 -0.692
C18 -0.320 3.521 0.111
H19 0.115 5.817 1.205
H20 0.987 6.507 -0.029
H21 1.557 5.319 -2.053
H22 1.070 3.376 -3.472
H23 -0.438 1.444 -3.931
H24 -0.699 -0.806 -3.343
H25 0.158 -0.060 -0.467
H26 -0.921 -2.597 -1.783
H27 0.592 -1.050 1.367
H28 0.866 -2.282 3.457
H29 0.867 -4.443 4.522
H30 0.185 -5.791 3.832
H31 -0.868 -5.756 1.655
H32 -1.148 -4.516 -0.445
H33 -1.228 1.638 -0.312
H34 -0.732 3.568 1.111

Bonds of each atom but hydrogen, with their lengths:
N1: C2 1.397, H19 1.008, H20 1.006
C2: N1 1.397, C3 1.397, C18 1.395
C3: C2 1.397, C4 1.385, H21 1.082
C4: C3 1.385, C5 1.399, H22 1.083
C5: C4 1.399, C6 1.467, C17 1.398
C6: C5 1.467, C7 1.350, H23 1.084
C7: C6 1.350, C8 1.446, H24 1.084
C8: C7 1.446, C9 1.347, H25 1.081
C9: C8 1.347, C10 1.459, H26 1.086
C10: C9 1.459, C11 1.401, C16 1.398
C11: C10 1.401, C12 1.383, H27 1.082
C12: C11 1.383, C13 1.399, H28 1.083
C13: C12 1.399, N14 1.396, C15 1.394
N14: C13 1.396, H29 1.007, H30 1.006
C15: C13 1.394, C16 1.387, H31 1.082
C16: C10 1.398, C15 1.387, H32 1.082
C17: C5 1.398, C18 1.388, H33 1.081
C18: C2 1.395, C17 1.388, H34 1.083

Double bonds: C6=C7, C8=C9
Aromatic bonds: C2:C3, C2:C18, C3:C4, C4:C5, C5:C17, C10:C11, C10:C16, C11:C12, C12:C13, C13:C15, C15:C16, C17:C18

C6=C7 Z: C5 and C8 on the same side
C8=C9 E: C7 and C10 on opposite sides

SMILES: Nc1ccc(/C=C\C=C\c2ccc(N)cc2)cc1

---

atom x y z
O1 -0.369 0.010 3.517
C2 -1.318 -0.081 2.781
O3 -2.570 -0.283 3.240
C4 -1.289 0.037 1.283
C5 0.117 -0.109 0.703
C6 0.606 -1.523 0.877
C7 1.223 -2.223 -0.076
C8 1.567 -1.655 -1.422
C9 1.455 -0.136 -1.419
C10 0.148 0.313 -0.770
C11 -0.014 1.798 -0.925
C12 -0.651 2.378 -2.105
O13 -1.341 2.334 -0.851
H14 -2.502 -0.307 4.203
H15 -1.713 1.011 1.035
H16 -1.965 -0.708 0.862
H17 0.776 0.557 1.270
H18 0.427 -1.981 1.842
H19 1.508 -3.250 0.124
H20 2.577 -1.958 -1.700
H21 0.902 -2.078 -2.181
H22 2.292 0.287 -0.855
H23 1.521 0.254 -2.436
H24 -0.687 -0.170 -1.291
H25 0.725 2.404 -0.405
H26 -1.050 1.713 -2.861
H27 -0.376 3.369 -2.438

Bonds of each atom but hydrogen, with their lengths:
O1: C2 1.204
C2: O1 1.204, O3 1.349, C4 1.503
O3: C2 1.349, H14 0.966
C4: C2 1.503, C5 1.528, H15 1.091, H16 1.091
C5: C4 1.528, C6 1.506, C10 1.533, H17 1.095
C6: C5 1.506, C7 1.334, H18 1.083
C7: C6 1.334, C8 1.501, H19 1.084
C8: C7 1.501, C9 1.523, H20 1.091, H21 1.094
C9: C8 1.523, C10 1.527, H22 1.094, H23 1.091
C10: C5 1.533, C9 1.527, C11 1.502, H24 1.096
C11: C10 1.502, C12 1.461, O13 1.433, H25 1.088
C12: C11 1.461, O13 1.432, H26 1.083, H27 1.081
O13: C11 1.433, C12 1.432

Double bonds: O1=C2, C6=C7

SMILES: O=C(O)C[C@H]1C=CCC[C@@H]1[C@H]1CO1

---

atom x y z
C1 -1.327 0.316 0.520
N2 0.017 -0.220 0.382
C3 0.896 -0.070 1.515
C4 1.456 1.331 1.635
O5 1.173 2.227 0.882
C6 0.630 -0.434 -0.814
O7 1.824 -0.639 -0.915
C8 -0.248 -0.424 -2.066
C9 -1.254 -1.483 -2.068
N10 -2.055 -2.316 -2.046
H11 -1.721 0.011 1.488
H12 -1.326 1.405 0.466
H13 -1.987 -0.092 -0.236
H14 0.358 -0.312 2.434
H15 1.734 -0.761 1.421
H16 2.152 1.487 2.478
H17 0.424 -0.563 -2.908
H18 -0.747 0.539 -2.174

Bonds of each atom but hydrogen, with their lengths:
C1: N2 1.454, H11 1.089, H12 1.090, H13 1.083
N2: C1 1.454, C3 1.442, C6 1.361
C3: N2 1.442, C4 1.514, H14 1.092, H15 1.090
C4: C3 1.514, O5 1.204, H16 1.104
O5: C4 1.204
C6: N2 1.361, O7 1.216, C8 1.529
O7: C6 1.216
C8: C6 1.529, C9 1.461, H17 1.086, H18 1.090
C9: C8 1.461, N10 1.156
N10: C9 1.156

Double bonds: C4=O5, C6=O7
Triple bond: C9#N10

SMILES: CN(CC=O)C(=O)CC#N